## Effects of one substituent, calculated (gas phase, 298.15 K, from a machine-learned potential, ±0.6 kcal/mol)

### Bond dissociation enthalpy

substituent	molecule	product	bond dissociation enthalpy (kcal/mol)
methylsulfonyl	CS(=O)(=O)CCc1cccc(C(F)(F)F)c1	[CH2]CS(C)(=O)=O + FC(F)(F)c1c[c]ccc1	103.3
methyl	CCCc1cccc(C(F)(F)F)c1	[CH2]CC + FC(F)(F)c1c[c]ccc1	103.7
ethynyl	C#CCCc1cccc(C(F)(F)F)c1	C#CC[CH2] + FC(F)(F)c1c[c]ccc1	104.4
methoxy	COCCc1cccc(C(F)(F)F)c1	[CH2]COC + FC(F)(F)c1c[c]ccc1	104.5
acetamido	CC(=O)NCCc1cccc(C(F)(F)F)c1	[CH2]CNC(C)=O + FC(F)(F)c1c[c]ccc1	105.6

substituent	molecule	product	bond dissociation enthalpy (kcal/mol)
2-thienyl	ClPCc1cccs1	ClP[CH]c1cccs1 + [H]	84.4
4-cyanophenyl	N#Cc1ccc(CPCl)cc1	N#Cc1ccc([CH]PCl)cc1 + [H]	87.9
trifluoromethoxy	FC(F)(F)OCPCl	FC(F)(F)O[CH]PCl + [H]	94.6
nitro	O=[N+]([O-])CPCl	O=[N+]([O-])[CH]PCl + [H]	94.8
bromo	ClPCBr	ClP[CH]Br + [H]	96.3

### Loss of hydrogen from the alcohol

substituent	molecule	product	reaction enthalpy (kcal/mol)
mercapto	NCC(O)S	NCC(=O)S + [H][H]	11.1
ethyl	CCC(O)CN	CCC(=O)CN + [H][H]	15.6
benzyl	NCC(O)Cc1ccccc1	NCC(=O)Cc1ccccc1 + [H][H]	16.4
aminomethyl	NCC(O)CN	NCC(=O)CN + [H][H]	16.5
methoxycarbonyl	COC(=O)C(O)CN	COC(=O)C(=O)CN + [H][H]	23.1